# Calculated conformers (isolated molecules, atoms numbered as in the SMILES, hydrogens last, ±0.4 kJ/mol)

## COC(=O)C(=O)/C=C/[C@@H](N)O

| conformer | shape | relative energy (kJ/mol) |
| --- | --- | --- |
| 1 | C1-O2-C3-O4 0°; O2-C3-C5-O6 -10°; C3-C5-C7-C8 179°; C7-C8-C9-N10 -118°; C8-C9-N10-H18 64° | 0.0 |
| 2 | C1-O2-C3-O4 0°; O2-C3-C5-O6 -12°; C3-C5-C7-C8 178°; C7-C8-C9-N10 8°; C8-C9-N10-H18 -180° | 0.3 |
| 3 | C1-O2-C3-O4 0°; O2-C3-C5-O6 5°; C3-C5-C7-C8 178°; C7-C8-C9-N10 127°; C8-C9-N10-H18 63° | 1.5 |
| 4 | C1-O2-C3-O4 -2°; O2-C3-C5-O6 -49°; C3-C5-C7-C8 -6°; C7-C8-C9-N10 -140°; C8-C9-N10-H18 177° | 2.1 |
| 5 | C1-O2-C3-O4 1°; O2-C3-C5-O6 48°; C3-C5-C7-C8 5°; C7-C8-C9-N10 -134°; C8-C9-N10-H18 59° | 2.7 |

## CNC(=O)[C@@H]1OCC[C@@H]([Si](C)(C)C)[C@@H]1B(O)O

| conformer | shape | relative energy (kJ/mol) |
| --- | --- | --- |
| 1 | C1-N2-C3-O4 -1°; N2-C3-C5-O6 -31°; C8-C9-Si10-C11 -165°; C9-C14-B15-O16 101°; C14-B15-O16-H38 -179°; C3 on C5 axial; Si10 on C9 equatorial; B15 on C14 equatorial; hydrogen bond O17-H···O4 1.70 Å | 0.0 |
| 2 | C1-N2-C3-O4 0°; N2-C3-C5-O6 -33°; C8-C9-Si10-C11 -167°; C9-C14-B15-O16 103°; C14-B15-O16-H38 3°; C3 on C5 axial; Si10 on C9 equatorial; B15 on C14 equatorial; hydrogen bond O17-H···O4 1.72 Å | 15.1 |
| 3 | C1-N2-C3-O4 -9°; N2-C3-C5-O6 -10°; C8-C9-Si10-C11 -160°; C9-C14-B15-O16 -136°; C14-B15-O16-H38 -177°; C3 on C5 equatorial; Si10 on C9 axial; B15 on C14 axial | 35.7 |